**Enthalpies of homolysis (calculated, gas phase, 298.15 K, from a machine-learned potential, ±2 kJ/mol)**

**CC(C)CC(=O)c1cccc(C2CC2)c1**

| bond | radicals formed | enthalpy of homolysis (kJ/mol) |
| --- | --- | --- |
| C-C | methyl radical, [CH3] + C[CH]CC(=O)c1cccc(C2CC2)c1 | 372 |
| C-C | isopropyl radical, C[CH]C + [CH2]C(=O)c1cccc(C2CC2)c1 | 345 |
| C-C | [CH2]C(C)C + O=[C]c1cccc(C2CC2)c1 | 352 |
| C-C | CC(C)C[C]=O + [c]1cccc(C2CC2)c1 | 409 |
| C-C | CC(C)CC(=O)c1c[c]ccc1 + [CH]1CC1 | 471 |
| C-H | [CH2]C(C)CC(=O)c1cccc(C2CC2)c1 + hydrogen atom, [H] | 424 |
| C-H | C[C](C)CC(=O)c1cccc(C2CC2)c1 + hydrogen atom, [H] | 403 |
| C-H | CC(C)[CH]C(=O)c1cccc(C2CC2)c1 + hydrogen atom, [H] | 385 |
| C-H | CC(C)CC(=O)c1[c]ccc(C2CC2)c1 + hydrogen atom, [H] | 469 |
| C-H | CC(C)CC(=O)c1c[c]cc(C2CC2)c1 + hydrogen atom, [H] | 471 |
| C-H | CC(C)CC(=O)c1cc[c]c(C2CC2)c1 + hydrogen atom, [H] | 469 |
| C-H | CC(C)CC(=O)c1cccc([C]2CC2)c1 + hydrogen atom, [H] | 409 |
| C-H | CC(C)CC(=O)c1cccc(C2[CH]C2)c1 + hydrogen atom, [H] | 455 |
| C-H | CC(C)CC(=O)c1[c]c(C2CC2)ccc1 + hydrogen atom, [H] | 464 |

**CC(C)CC(=O)c1cccc(CN)c1**

| bond | radicals formed | enthalpy of homolysis (kJ/mol) |
| --- | --- | --- |
| C-C | methyl radical, [CH3] + C[CH]CC(=O)c1cccc(CN)c1 | 371 |
| C-C | isopropyl radical, C[CH]C + [CH2]C(=O)c1cccc(CN)c1 | 346 |
| C-C | [CH2]C(C)C + NCc1cccc([C]=O)c1 | 353 |
| C-C | CC(C)C[C]=O + NCc1c[c]ccc1 | 410 |
| C-C | CC(C)CC(=O)c1c[c]ccc1 + [CH2]N | 400 |
| C-N | [CH2]c1cccc(C(=O)CC(C)C)c1 + amino radical, [NH2] | 308 |
| C-H | [CH2]C(C)CC(=O)c1cccc(CN)c1 + hydrogen atom, [H] | 426 |
| C-H | C[C](C)CC(=O)c1cccc(CN)c1 + hydrogen atom, [H] | 404 |
| C-H | CC(C)[CH]C(=O)c1cccc(CN)c1 + hydrogen atom, [H] | 385 |
| C-H | CC(C)CC(=O)c1[c]ccc(CN)c1 + hydrogen atom, [H] | 468 |
| C-H | CC(C)CC(=O)c1c[c]cc(CN)c1 + hydrogen atom, [H] | 471 |
| C-H | CC(C)CC(=O)c1cc[c]c(CN)c1 + hydrogen atom, [H] | 471 |
| C-H | CC(C)CC(=O)c1cccc([CH]N)c1 + hydrogen atom, [H] | 336 |
| N-H | CC(C)CC(=O)c1cccc(C[NH])c1 + hydrogen atom, [H] | 418 |
| C-H | CC(C)CC(=O)c1[c]c(CN)ccc1 + hydrogen atom, [H] | 467 |

**CC(C)CC(=O)c1cccc(Cl)c1**

| bond | radicals formed | enthalpy of homolysis (kJ/mol) |
| --- | --- | --- |
| C-C | methyl radical, [CH3] + C[CH]CC(=O)c1cccc(Cl)c1 | 370 |
| C-C | isopropyl radical, C[CH]C + [CH2]C(=O)c1cccc(Cl)c1 | 346 |
| C-C | [CH2]C(C)C + O=[C]c1cccc(Cl)c1 | 356 |
| C-C | CC(C)C[C]=O + Clc1c[c]ccc1 | 408 |
| C-Cl | CC(C)CC(=O)c1c[c]ccc1 + chlorine atom, [Cl] | 404 |
| C-H | [CH2]C(C)CC(=O)c1cccc(Cl)c1 + hydrogen atom, [H] | 426 |
| C-H | C[C](C)CC(=O)c1cccc(Cl)c1 + hydrogen atom, [H] | 405 |
| C-H | CC(C)[CH]C(=O)c1cccc(Cl)c1 + hydrogen atom, [H] | 384 |
| C-H | CC(C)CC(=O)c1[c]ccc(Cl)c1 + hydrogen atom, [H] | 471 |
| C-H | CC(C)CC(=O)c1c[c]cc(Cl)c1 + hydrogen atom, [H] | 472 |
| C-H | CC(C)CC(=O)c1cc[c]c(Cl)c1 + hydrogen atom, [H] | 479 |
| C-H | CC(C)CC(=O)c1[c]c(Cl)ccc1 + hydrogen atom, [H] | 474 |